Conformers (calculated, isolated molecules, atoms numbered as in the SMILES, hydrogens last, from a machine-learned potential, ±0.004 eV)

O=CCSC(=O)CF:

conformer: shape, relative energy (eV)
- 1: O1-C2-C3-S4 -126°; C2-C3-S4-C5 -84°; C3-S4-C5-O6 0°; S4-C5-C7-F8 2°, 0.000
- 2: O1-C2-C3-S4 170°; C2-C3-S4-C5 -63°; C3-S4-C5-O6 1°; S4-C5-C7-F8 0°, 0.018
- 3: O1-C2-C3-S4 0°; C2-C3-S4-C5 -180°; C3-S4-C5-O6 0°; S4-C5-C7-F8 -2°, 0.059
- 4: O1-C2-C3-S4 172°; C2-C3-S4-C5 -64°; C3-S4-C5-O6 4°; S4-C5-C7-F8 -173°, 0.120

CC(C)(C)c1cnc(C2CC2)nc1:

- 1: C1-C2-C5-C6 -120°; N7-C8-C9-C10 -146°, 0.000
- 2: C1-C2-C5-C6 -179°; N7-C8-C9-C10 -147°, 0.001

COC/C=C/C=N/c1ccco1:

- 1: C1-O2-C3-C4 -180°; O2-C3-C4-C5 0°; C4-C5-C6-N7 -180°; C6-N7-C8-C9 180°, 0.000
- 2: C1-O2-C3-C4 -70°; O2-C3-C4-C5 124°; C4-C5-C6-N7 179°; C6-N7-C8-C9 179°, 0.005
- 3: C1-O2-C3-C4 -178°; O2-C3-C4-C5 -130°; C4-C5-C6-N7 179°; C6-N7-C8-C9 -180°, 0.015

COC/C=C/C=N\c1ccco1:

- 1: C1-O2-C3-C4 70°; O2-C3-C4-C5 -126°; C4-C5-C6-N7 180°; C6-N7-C8-C9 -179°, 0.000
- 2: C1-O2-C3-C4 -81°; O2-C3-C4-C5 -8°; C4-C5-C6-N7 -179°; C6-N7-C8-C9 -176°, 0.008
- 3: C1-O2-C3-C4 175°; O2-C3-C4-C5 129°; C4-C5-C6-N7 -179°; C6-N7-C8-C9 -180°, 0.011